Computed electron affinities of radicals (isolated molecules, 298.15 K, from a machine-learned potential, ±0.5 kcal/mol):

| radical | anion | electron affinity (kcal/mol) |
| --- | --- | --- |
| CN(C)C(=O)[CH]C(=O)O | CN(C)C(=O)[CH-]C(=O)O | 66.1 |
| CN(C)C(=O)CC([O])=O | CN(C)C(=O)CC(=O)[O-] | 87.4 |
| [N-]=[N+]=CC(=O)[CH]F | [N-]=[N+]=CC(=O)[CH-]F | 44.6 |
| [NH]S(=O)(=O)c1cnsc1 | [NH-]S(=O)(=O)c1cnsc1 | 84.7 |
| C=CCC(=N[O])S(C)=O | C=CCC(=N[O-])S(C)=O | 55.0 |
| [CH2]S(=O)C(CC=C)=NO | C=CCC(=NO)S([CH2-])=O | 56.0 |
| CC[N]C(=O)C(N)F | CC[N-]C(=O)C(N)F | 69.3 |
| CCNC(=O)[C](N)F | CCNC(=O)[C-](N)F | 22.3 |
| CSC([CH]C(=O)O)CN | CSC([CH-]C(=O)O)CN | 49.8 |
| CSC(CN)CC([O])=O | CSC(CN)CC(=O)[O-] | 84.8 |